Bond strengths (computed, isolated molecules, 298.15 K, some bonds left out, from a machine-learned potential, ±0.5 kcal/mol)

NC(F)C(=O)NCBr:

bond,radicals formed,bond dissociation enthalpy (kcal/mol)
C-N,amino radical ([NH2]) + O=C([CH]F)NCBr,87.9
C-F,N[CH]C(=O)NCBr + fluorine atom ([F]),103.2
C-C,N[CH]F + O=[C]NCBr,86.8
C-N,NC(F)[C]=O + [NH]CBr,98.1
C-N,[NH]C(=O)C(N)F + [CH2]Br,97.1
C-Br,[CH2]NC(=O)C(N)F + bromine atom ([Br]),63.8
N-H,[NH]C(F)C(=O)NCBr + hydrogen atom ([H]),102.4
C-H,N[C](F)C(=O)NCBr + hydrogen atom ([H]),86.9
N-H,NC(F)C(=O)[N]CBr + hydrogen atom ([H]),112.6
C-H,NC(F)C(=O)N[CH]Br + hydrogen atom ([H]),96.4

CC(C)c1ccccc1C(C)(C)C:

bond,radicals formed,bond dissociation enthalpy (kcal/mol)
C-C,methyl radical ([CH3]) + C[CH]c1ccccc1C(C)(C)C,76.1
C-C,isopropyl radical (C[CH]C) + CC(C)(C)c1[c]cccc1,93.0
C-C,CC(C)c1[c]cccc1 + tert-butyl radical (C[C](C)C),91.2
C-C,C[C](C)c1ccccc1C(C)C + methyl radical ([CH3]),76.1
C-H,[CH2]C(C)c1ccccc1C(C)(C)C + hydrogen atom ([H]),101.3
C-H,C[C](C)c1ccccc1C(C)(C)C + hydrogen atom ([H]),93.8
C-H,CC(C)c1[c]cccc1C(C)(C)C + hydrogen atom ([H]),110.7
C-H,CC(C)c1c[c]ccc1C(C)(C)C + hydrogen atom ([H]),112.7
C-H,CC(C)c1cc[c]cc1C(C)(C)C + hydrogen atom ([H]),112.5
C-H,CC(C)c1ccc[c]c1C(C)(C)C + hydrogen atom ([H]),109.4
C-H,[CH2]C(C)(C)c1ccccc1C(C)C + hydrogen atom ([H]),99.4

NC(=O)C1(Cl)CCNC1:

bond,radicals formed,bond dissociation enthalpy (kcal/mol)
C-N,amino radical ([NH2]) + O=[C]C1(Cl)CCNC1,101.5
C-C,N[C]=O + Cl[C]1CCNC1,85.3
C-Cl,NC(=O)[C]1CCNC1 + chlorine atom ([Cl]),77.9
N-H,[NH]C(=O)C1(Cl)CCNC1 + hydrogen atom ([H]),114.3
C-H,NC(=O)C1(Cl)[CH]CNC1 + hydrogen atom ([H]),97.5
C-H,NC(=O)C1(Cl)C[CH]NC1 + hydrogen atom ([H]),92.8
N-H,NC(=O)C1(Cl)CC[N]C1 + hydrogen atom ([H]),92.6